Computed electron affinities of radicals (isolated molecules, 298.15 K, from a machine-learned potential, ±0.5 kcal/mol)

radical: anion, electron affinity (kcal/mol)
[NH]c1cccc(C(=O)C[N+](=O)[O-])c1: [NH-]c1cccc(C(=O)C[N+](=O)[O-])c1, 55.0
[CH2]C(=O)C(=C)C=CF: C=C(C=CF)C([CH2-])=O, 50.8
NC[CH]C(=O)C(=O)CB(O)O: NC[CH-]C(=O)C(=O)CB(O)O, 71.5
NCCC(=O)C(=O)[CH]B(O)O: NCCC(=O)C(=O)[CH-]B(O)O, 72.2
NCCC(=O)C(=O)CB([O])O: NCCC(=O)C(=O)CB([O-])O, 90.5
COC1=Cc2cccc(OC)c2[N]1: COc1cc2cccc(OC)c2[n-]1, 52.8
[CH2]S(=O)(=O)C1CCC(Br)CC1: [CH2-]S(=O)(=O)C1CCC(Br)CC1, 57.6
CS(=O)(=O)[C]1CCC(Br)CC1: CS(=O)(=O)[C-]1CCC(Br)CC1, 48.4
CN([CH]C(N)=O)C(=O)CCc1ccccc1: CN([CH-]C(N)=O)C(=O)CCc1ccccc1, 45.9
CN(CC([NH])=O)C(=O)CCc1ccccc1: CN(CC([NH-])=O)C(=O)CCc1ccccc1, 79.0
CN(CC(N)=O)C(=O)[CH]Cc1ccccc1: CN(CC(N)=O)C(=O)[CH-]Cc1ccccc1, 49.7